**Computed deprotonation enthalpies (isolated molecules, 298.15 K, ±1.9 kJ/mol)**

C=Cc1cnc(O)cn1

ion formed: atom | deprotonation enthalpy (kJ/mol)
C=Cc1cnc([O-])cn1: O | 1407

CS(=O)(=O)C#[N+][O-]

[CH2-]S(=O)(=O)C#[N+][O-]: C | 1431

CC(C=O)CCCN

C[C-](C=O)CCCN: C | 1490

Oc1cc(Cl)ccn1

[O-]c1cc(Cl)ccn1: O | 1426

O=C(O)CC1CO1 (carboxymethyloxirane)

O=C([O-])CC1CO1: O | 1424
O=C(O)[CH-]C1CO1: C | 1498

O=C(CS)NCO

O=C(C[S-])NCO: S | 1409
O=C(CS)[N-]CO: N | 1449
O=C([CH-]S)NCO: C | 1486
O=C(CS)NC[O-]: O | 1499

CCOCO

CCOC[O-]: O | 1538

CSN(C(=O)O)P(C)C

CSN(C(=O)[O-])P(C)C: O | 1397

[N-]=[N+]=CC(=O)CC1CO1

[N-]=[N+]=CC(=O)[CH-]C1CO1: C | 1482

NC1CCC(CO)CC1

NC1CCC(C[O-])CC1: O | 1563
[NH-]C1CCC(CO)CC1: N | 1636